## Enthalpies of isomers (computed, isolated molecules, 298.15 K)

### C7H10O2 (±0.8 kJ/mol)

isomer	ΔH relative to the lowest isomer listed (kJ/mol)
C=C(C)/C=C/CC(=O)O	0
C=C(C)/C=C\CC(=O)O	16

### C6H13NOSi (±1.7 kJ/mol)

isomer	ΔH relative to the lowest isomer listed (kJ/mol)
C[Si](C)(C)C1=NCCO1	0
C#CCCO[SiH2]N(C)C	112
CC#C[SiH2]OCN(C)C	130
C=CCCN(C=O)C[SiH3]	147
C=CCCOC(=N)C[SiH3]	158

### C14H26N2 (±1.1 kJ/mol)

isomer	ΔH relative to the lowest isomer listed (kJ/mol)
C(C[C@@H]1CCN1)CN1CC[C@H]2CC[C@@H]2CC1	0
C(C[C@@H]1CCN1)CN1CC[C@H]2CC[C@H]2CC1	1
C(C[C@@H]1CCN1)CN1CC[C@@H]2CC[C@H]2CC1	6

### C13H15NO2 (±1.1 kJ/mol)

isomer	ΔH relative to the lowest isomer listed (kJ/mol)
COC(=O)/C=C(/c1ccc(N)cc1)C1CC1	0
COC(=O)/C=C(\c1ccc(N)cc1)C1CC1	8

### C11H8O2 (±2 kJ/mol)

isomer	ΔH relative to the lowest isomer listed (kJ/mol)
O=Cc1ccc2cccc(O)c2c1	0
C=Cc1cc(=O)c2ccccc2o1	75
O=Cc1cocc1-c1ccccc1	104
C#CCC(=O)C(=O)c1ccccc1	226
C(=Cc1ccco1)=Cc1ccco1	291

### C7H13NOS (±0.8 kJ/mol)

isomer	ΔH relative to the lowest isomer listed (kJ/mol)
CN(C)/C=C/C=C/[S@@](C)=O	0
CN(C)/C=C/C=C\[S@@](C)=O	8
CN(C)/C=C\C=C\[S@@](C)=O	17
CN(C)/C=C\C=C/[S@@](C)=O	30

### C5H8O3 (±0.8 kJ/mol)

isomer	ΔH relative to the lowest isomer listed (kJ/mol)
C[C@@H]1COC(=O)[C@H]1O	0
C[C@@H]1COC(=O)[C@@H]1O	2

### C12H19NO3 (±1.1 kJ/mol)

isomer	ΔH relative to the lowest isomer listed (kJ/mol)
COc1ccc(C[C@@H](O)[C@H](O)N(C)C)cc1	0
COc1ccc(C[C@@H](O)[C@@H](O)N(C)C)cc1	5